## Geometry, computed (gas phase, Å, at the energy minimum)

### CC[C@@H]1CC[C@H](CC(C)=O)C1, C10H18O

Rotational constants (GHz): 2.572, 0.479, 0.434

29
CC[C@@H]1CC[C@H](CC(C)=O)C1 C10H18O
O -0.813 -1.453 -2.833
H -2.270 -0.005 1.432
C -0.410 1.180 1.565
H 0.121 -4.186 -1.882
H -1.069 2.017 1.794
H -0.824 -3.915 -3.363
H 0.830 0.163 -1.421
H -0.098 2.133 -0.345
H -2.008 -2.308 -0.193
H -0.301 -2.529 0.075
C 1.685 3.464 1.252
H -1.545 0.090 -0.859
H 1.132 4.138 0.597
C 0.453 1.456 0.316
H 2.663 3.906 1.437
C 1.803 2.083 0.622
C -1.199 -0.114 1.264
H 2.355 1.415 1.290
C -0.801 -3.769 -2.288
H -1.628 -4.300 -1.818
C -1.023 -1.942 -0.502
C -0.869 -2.297 -1.966
C -0.877 -0.466 -0.196
H 0.235 1.039 2.435
H 1.249 -0.541 0.150
H -0.855 -0.923 1.912
C 0.529 0.097 -0.377
H 2.384 2.150 -0.301
H 1.154 3.417 2.203

### CC[C@@H]1CC[C@@H](F)C1, C7H13F

Rotational constants (GHz): 4.026, 1.215, 1.110

21
CC[C@@H]1CC[C@@H](F)C1 C7H13F
H -2.419 2.325 -1.433
C 0.941 0.642 0.209
C -0.427 -0.063 0.137
C -1.750 1.949 -0.661
H 2.732 -0.579 -0.092
H -0.880 0.413 -1.898
C 1.154 -1.721 0.809
H -0.912 0.014 1.114
H -0.851 -2.232 0.145
H -2.266 -0.117 -0.963
H 1.727 -2.625 0.613
H 1.205 1.021 -0.781
H 0.255 -1.680 -1.124
H 2.448 -0.198 1.598
C -0.052 -1.529 -0.084
H -0.870 2.592 -0.641
C 1.955 -0.435 0.657
C -1.364 0.499 -0.920
F 0.706 -1.820 2.133
H 0.925 1.496 0.883
H -2.256 2.048 0.299

### CC[C@@H]1CC[C@H](F)C1, C7H13F

Rotational constants (GHz): 3.857, 1.253, 1.155

21
CC[C@@H]1CC[C@H](F)C1 C7H13F
C -0.687 0.854 1.118
C -1.943 0.042 -0.776
H -2.458 0.304 -1.698
C 0.111 -0.290 0.444
H 2.134 -1.325 -1.232
C 1.614 -0.056 0.448
H 1.819 0.876 -0.087
H -0.414 -1.414 -1.376
H -2.520 -0.733 -0.265
H 1.951 0.095 1.476
H 0.013 0.276 -1.642
H -1.103 0.540 2.074
H -0.092 -1.221 0.983
H -0.065 1.729 1.303
F -1.378 2.329 -0.614
H 2.180 -2.140 0.328
H -2.727 1.540 0.635
H 3.469 -1.027 -0.125
C -1.802 1.233 0.150
C 2.396 -1.200 -0.182
C -0.497 -0.411 -0.963

### CC[C@@H]1CC[C@@H](OC(F)(F)F)C1, C8H13F3O

Rotational constants (GHz): 1.928, 0.458, 0.429

25
CC[C@@H]1CC[C@@H](OC(F)(F)F)C1 C8H13F3O
H -0.451 -0.013 -1.248
C 0.999 -1.194 1.040
H 2.189 0.619 1.379
O 2.141 0.093 -0.626
C 0.201 1.008 0.509
H -2.325 1.449 -0.535
C -2.209 0.445 -0.120
H -3.071 -1.521 -0.431
H -0.183 1.238 1.507
H -4.171 -0.194 -0.791
F 3.607 0.751 -2.062
C 1.479 0.205 0.666
C 3.149 0.937 -0.836
H 0.353 1.944 -0.024
C -0.433 -1.316 0.469
C -3.133 -0.518 -0.853
H 0.991 -1.282 2.126
F 4.167 0.751 0.018
H -2.500 0.507 0.933
H -2.864 -0.584 -1.907
C -0.747 0.038 -0.197
H -0.522 -2.143 -0.233
H -1.146 -1.501 1.275
H 1.684 -1.944 0.654
F 2.794 2.225 -0.713

### CC[C@@H]1CC[C@H](OC(F)(F)F)C1, C8H13F3O

Rotational constants (GHz): 1.664, 0.501, 0.443

25
CC[C@@H]1CC[C@H](OC(F)(F)F)C1 C8H13F3O
H -0.483 -0.486 1.152
H -2.314 0.242 -0.882
H 1.937 -0.096 1.291
C -2.615 1.604 1.107
H 0.985 -1.241 -1.353
C -0.454 1.088 -1.668
H -0.608 0.470 -2.556
H -0.982 -1.572 -0.131
H 2.986 -0.623 -0.011
C 0.910 -0.518 -0.534
F -2.826 0.445 1.750
H 1.176 1.621 -0.362
H 2.792 -2.414 1.702
O -1.478 1.618 0.416
H 1.041 -2.428 1.524
H 2.064 -2.954 0.191
C -0.510 -0.611 0.071
C 2.019 -0.807 0.465
H -0.714 2.115 -1.913
H 1.726 0.981 -1.913
F -2.578 2.573 2.006
C 1.978 -2.231 1.002
C -1.322 0.538 -0.548
F -3.694 1.800 0.333
C 0.963 0.886 -1.142